## Reaction thermochemistry, calculated (gas phase, 298.15 K, ±2 to 5 kJ/mol)

{"reaction": "Nc1ccc2c([N+](=O)[O-])cc(F)cc2n1 + water (O) ⇌ Nc1ccc2ccc(F)cc2n1 + nitric acid (O[N+](=O)[O-])", "reaction_enthalpy_kj_per_mol": 110, "gibbs_energy_of_reaction_kj_per_mol": 104}
{"reaction": "Nc1ccc2cc([N+](=O)[O-])c(F)cc2n1 + water (O) ⇌ Nc1ccc2ccc(F)cc2n1 + nitric acid (O[N+](=O)[O-])", "reaction_enthalpy_kj_per_mol": 100, "gibbs_energy_of_reaction_kj_per_mol": 94}
{"reaction": "Nc1ccc2c(Cl)cc(F)cc2n1 + hydrogen chloride (Cl) ⇌ Nc1ccc2ccc(F)cc2n1 + chlorine (ClCl)", "reaction_enthalpy_kj_per_mol": 121, "gibbs_energy_of_reaction_kj_per_mol": 118}
{"reaction": "Nc1cc(Cl)c2ccc(F)cc2n1 + hydrogen chloride (Cl) ⇌ Nc1ccc2ccc(F)cc2n1 + chlorine (ClCl)", "reaction_enthalpy_kj_per_mol": 122, "gibbs_energy_of_reaction_kj_per_mol": 120}
{"reaction": "CS(=O)(=O)c1ccc2cc([N+](=O)[O-])c(C#N)cc2n1 + water (O) ⇌ CS(=O)(=O)c1ccc2ccc(C#N)cc2n1 + nitric acid (O[N+](=O)[O-])", "reaction_enthalpy_kj_per_mol": 92, "gibbs_energy_of_reaction_kj_per_mol": 85}
{"reaction": "CS(=O)(=O)c1cc(Cl)c2ccc(C#N)cc2n1 + hydrogen chloride (Cl) ⇌ CS(=O)(=O)c1ccc2ccc(C#N)cc2n1 + chlorine (ClCl)", "reaction_enthalpy_kj_per_mol": 117, "gibbs_energy_of_reaction_kj_per_mol": 115}
{"reaction": "CS(=O)(=O)c1ccc2ccc(C(N)=O)cc2n1 ⇌ CS(=O)(=O)c1ccc2ccc(C#N)cc2n1 + water (O)", "reaction_enthalpy_kj_per_mol": 80, "gibbs_energy_of_reaction_kj_per_mol": 32}
{"reaction": "CS(=O)(=O)c1ccc2c(Cl)cc(C#N)cc2n1 + hydrogen chloride (Cl) ⇌ CS(=O)(=O)c1ccc2ccc(C#N)cc2n1 + chlorine (ClCl)", "reaction_enthalpy_kj_per_mol": 115, "gibbs_energy_of_reaction_kj_per_mol": 113}
{"reaction": "C=C(C(=O)C#CC)c1ccc([N+](=O)[O-])cc1 + propene (C=CC) ⇌ C=CC=C(C(=O)C#CC)c1ccc([N+](=O)[O-])cc1 + methane (C)", "reaction_enthalpy_kj_per_mol": -39, "gibbs_energy_of_reaction_kj_per_mol": -30}
{"reaction": "CC#CC(=O)C(=CC(C)O)c1ccc([N+](=O)[O-])cc1 ⇌ C=CC=C(C(=O)C#CC)c1ccc([N+](=O)[O-])cc1 + water (O)", "reaction_enthalpy_kj_per_mol": 29, "gibbs_energy_of_reaction_kj_per_mol": -17}
{"reaction": "C=CC=C(C(=O)C#CC)c1ccc([N+](=O)[O-])c([N+](=O)[O-])c1 + water (O) ⇌ C=CC=C(C(=O)C#CC)c1ccc([N+](=O)[O-])cc1 + nitric acid (O[N+](=O)[O-])", "reaction_enthalpy_kj_per_mol": 80, "gibbs_energy_of_reaction_kj_per_mol": 73}
{"reaction": "C=CC=C(C(=O)C#CC)c1ccc([N+](=O)[O-])c(Cl)c1 + hydrogen chloride (Cl) ⇌ C=CC=C(C(=O)C#CC)c1ccc([N+](=O)[O-])cc1 + chlorine (ClCl)", "reaction_enthalpy_kj_per_mol": 93, "gibbs_energy_of_reaction_kj_per_mol": 90}
{"reaction": "COP(C)(=O)OCCC1CC=CCC1 ⇌ C=CCCOP(C)(=O)OC + 1,3-butadiene (C=CC=C)", "reaction_enthalpy_kj_per_mol": 164, "gibbs_energy_of_reaction_kj_per_mol": 101}
{"reaction": "COP(C)(=O)OCCC(Br)CBr ⇌ C=CCCOP(C)(=O)OC + bromine (BrBr)", "reaction_enthalpy_kj_per_mol": 124, "gibbs_energy_of_reaction_kj_per_mol": 73}
{"reaction": "CCCCOP(C)(=O)OC ⇌ C=CCCOP(C)(=O)OC + hydrogen ([H][H])", "reaction_enthalpy_kj_per_mol": 125, "gibbs_energy_of_reaction_kj_per_mol": 91}
{"reaction": "COP(C)(=O)OCCCCO ⇌ C=CCCOP(C)(=O)OC + water (O)", "reaction_enthalpy_kj_per_mol": 36, "gibbs_energy_of_reaction_kj_per_mol": -11}
{"reaction": "CN(C)C1CCC(N)C1 + 2 water (O) ⇌ CN(C)C1CCC([N+](=O)[O-])C1 + 3 hydrogen ([H][H])", "reaction_enthalpy_kj_per_mol": 425, "gibbs_energy_of_reaction_kj_per_mol": 412}
{"reaction": "CN(C)C1(Cl)CCC([N+](=O)[O-])C1 + hydrogen chloride (Cl) ⇌ CN(C)C1CCC([N+](=O)[O-])C1 + chlorine (ClCl)", "reaction_enthalpy_kj_per_mol": 156, "gibbs_energy_of_reaction_kj_per_mol": 154}
{"reaction": "CN(C)C1CC(Cl)C([N+](=O)[O-])C1 + hydrogen chloride (Cl) ⇌ CN(C)C1CCC([N+](=O)[O-])C1 + chlorine (ClCl)", "reaction_enthalpy_kj_per_mol": 119, "gibbs_energy_of_reaction_kj_per_mol": 116}
{"reaction": "alanine (CC(N)C(=O)O) + NCC=O ⇌ CC(N)C(=O)NCC=O + water (O)", "reaction_enthalpy_kj_per_mol": -33, "gibbs_energy_of_reaction_kj_per_mol": -25}
{"reaction": "NC(CCl)C(=O)NCC=O + hydrogen chloride (Cl) ⇌ CC(N)C(=O)NCC=O + chlorine (ClCl)", "reaction_enthalpy_kj_per_mol": 121, "gibbs_energy_of_reaction_kj_per_mol": 118}
{"reaction": "acetaldehyde (CC=O) + CNC(=O)C(C)N ⇌ CC(N)C(=O)NCC=O + methane (C)", "reaction_enthalpy_kj_per_mol": -16, "gibbs_energy_of_reaction_kj_per_mol": -4}
{"reaction": "CC(N)C(=O)NCCO ⇌ CC(N)C(=O)NCC=O + hydrogen ([H][H])", "reaction_enthalpy_kj_per_mol": 81, "gibbs_energy_of_reaction_kj_per_mol": 42}
{"reaction": "CSCC(Br)Cc1cccc(C=O)c1 ⇌ CSCC=Cc1cccc(C=O)c1 + hydrogen bromide (Br)", "reaction_enthalpy_kj_per_mol": 60, "gibbs_energy_of_reaction_kj_per_mol": 12}
{"reaction": "COC(O)c1cccc(C=CCSC)c1 ⇌ CSCC=Cc1cccc(C=O)c1 + methanol (CO)", "reaction_enthalpy_kj_per_mol": 34, "gibbs_energy_of_reaction_kj_per_mol": -20}
{"reaction": "CSCCC(Cl)c1cccc(C=O)c1 ⇌ CSCC=Cc1cccc(C=O)c1 + hydrogen chloride (Cl)", "reaction_enthalpy_kj_per_mol": 47, "gibbs_energy_of_reaction_kj_per_mol": 0}
{"reaction": "C=Cc1cccc(C=O)c1 + CCSC ⇌ CSCC=Cc1cccc(C=O)c1 + methane (C)", "reaction_enthalpy_kj_per_mol": -27, "gibbs_energy_of_reaction_kj_per_mol": -17}
{"reaction": "C#CC(N)C(=O)OCCCBr ⇌ C#CC(N)C(=O)OCC=C + hydrogen bromide (Br)", "reaction_enthalpy_kj_per_mol": 79, "gibbs_energy_of_reaction_kj_per_mol": 32}
{"reaction": "propyne (C#CC) + C=CCOC(=O)CN ⇌ C#CC(N)C(=O)OCC=C + methane (C)", "reaction_enthalpy_kj_per_mol": 2, "gibbs_energy_of_reaction_kj_per_mol": 10}
{"reaction": "C#CC(N)C(=O)OCC(C)O ⇌ C#CC(N)C(=O)OCC=C + water (O)", "reaction_enthalpy_kj_per_mol": 58, "gibbs_energy_of_reaction_kj_per_mol": 8}
{"reaction": "C#CC(N)C(=O)OCCCO ⇌ C#CC(N)C(=O)OCC=C + water (O)", "reaction_enthalpy_kj_per_mol": 53, "gibbs_energy_of_reaction_kj_per_mol": 0}
{"reaction": "ethylene (C=C) + Cc1cccc(C(F)F)c1 ⇌ C=Cc1cccc(C(F)F)c1 + methane (C)", "reaction_enthalpy_kj_per_mol": -28, "gibbs_energy_of_reaction_kj_per_mol": -22}
{"reaction": "CC(Cl)c1cccc(C(F)F)c1 ⇌ C=Cc1cccc(C(F)F)c1 + hydrogen chloride (Cl)", "reaction_enthalpy_kj_per_mol": 59, "gibbs_energy_of_reaction_kj_per_mol": 13}
{"reaction": "CC(O)c1cccc(C(F)F)c1 ⇌ C=Cc1cccc(C(F)F)c1 + water (O)", "reaction_enthalpy_kj_per_mol": 41, "gibbs_energy_of_reaction_kj_per_mol": -6}
{"reaction": "FC(F)c1cccc(CCBr)c1 ⇌ C=Cc1cccc(C(F)F)c1 + hydrogen bromide (Br)", "reaction_enthalpy_kj_per_mol": 63, "gibbs_energy_of_reaction_kj_per_mol": 18}
{"reaction": "C=CC(O)OCCC(O)C(=C)C ⇌ C=CC(O)OCC=CC(=C)C + water (O)", "reaction_enthalpy_kj_per_mol": 27, "gibbs_energy_of_reaction_kj_per_mol": -19}
{"reaction": "C=CC(O)OCC=CC(C)(Br)CBr ⇌ C=CC(O)OCC=CC(=C)C + bromine (BrBr)", "reaction_enthalpy_kj_per_mol": 94, "gibbs_energy_of_reaction_kj_per_mol": 42}
{"reaction": "C=CC(O)OC(Cl)C=CC(=C)C + hydrogen chloride (Cl) ⇌ C=CC(O)OCC=CC(=C)C + chlorine (ClCl)", "reaction_enthalpy_kj_per_mol": 133, "gibbs_energy_of_reaction_kj_per_mol": 130}
{"reaction": "C=C(C)C=CCOC(O)C1CC=CCC1 ⇌ C=CC(O)OCC=CC(=C)C + 1,3-butadiene (C=CC=C)", "reaction_enthalpy_kj_per_mol": 172, "gibbs_energy_of_reaction_kj_per_mol": 109}
{"reaction": "O=C1C(Cl)C1C(F)F + hydrogen chloride (Cl) ⇌ O=C1CC1C(F)F + chlorine (ClCl)", "reaction_enthalpy_kj_per_mol": 98, "gibbs_energy_of_reaction_kj_per_mol": 97}
{"reaction": "O=C1CC1C(F)(F)Cl + hydrogen chloride (Cl) ⇌ O=C1CC1C(F)F + chlorine (ClCl)", "reaction_enthalpy_kj_per_mol": 122, "gibbs_energy_of_reaction_kj_per_mol": 118}
{"reaction": "OC1CC1C(F)F ⇌ O=C1CC1C(F)F + hydrogen ([H][H])", "reaction_enthalpy_kj_per_mol": 131, "gibbs_energy_of_reaction_kj_per_mol": 93}
{"reaction": "N#CC1(O)CC1C(F)F ⇌ O=C1CC1C(F)F + hydrogen cyanide (C#N)", "reaction_enthalpy_kj_per_mol": 110, "gibbs_energy_of_reaction_kj_per_mol": 63}
{"reaction": "ClC1(N2C=CCC2)CC1 + hydrogen chloride (Cl) ⇌ C1=CN(C2CC2)CC1 + chlorine (ClCl)", "reaction_enthalpy_kj_per_mol": 137, "gibbs_energy_of_reaction_kj_per_mol": 134}
{"reaction": "BrC1CCN(C2CC2)C1Br ⇌ C1=CN(C2CC2)CC1 + bromine (BrBr)", "reaction_enthalpy_kj_per_mol": 137, "gibbs_energy_of_reaction_kj_per_mol": 93}
{"reaction": "BrC1CCCN1C1CC1 ⇌ C1=CN(C2CC2)CC1 + hydrogen bromide (Br)", "reaction_enthalpy_kj_per_mol": 87, "gibbs_energy_of_reaction_kj_per_mol": 43}
{"reaction": "OC1CCN(C2CC2)C1 ⇌ C1=CN(C2CC2)CC1 + water (O)", "reaction_enthalpy_kj_per_mol": 32, "gibbs_energy_of_reaction_kj_per_mol": -16}